Vibrations (computed, gas phase, harmonic):

COC(=O)[C@@H](C=O)CC(C)C, C8H14O3:

Harmonic vibrations (cm^-1): 33, 53, 60, 82, 118, 149, 176, 197, 232, 240, 265, 290, 328, 345, 411, 424, 488, 501, 728, 764, 828, 857, 928, 934, 966, 980, 998, 1021, 1083, 1087, 1151, 1172, 1185, 1203, 1208, 1230, 1249, 1286, 1346, 1374, 1383, 1396, 1407, 1416, 1425, 1477, 1485, 1496, 1497, 1502, 1507, 1512, 1521, 1773, 1790, 2959, 3013, 3029, 3029, 3033, 3069, 3080, 3102, 3106, 3115, 3118, 3128, 3152, 3187
Zero-point energy: 560 kJ/mol
Entropy at 298.15 K (vibrations below 60 cm^-1 counted as 60): 476.8 J/(mol K)
Rotational constants (GHz): 1.083, 0.867, 0.598

NC1(S)CCCC1, C5H11NS:

Harmonic vibrations (cm^-1): 86, 172, 202, 250, 312, 327, 371, 422, 437, 650, 712, 810, 813, 857, 878, 893, 921, 974, 985, 1047, 1056, 1079, 1108, 1208, 1221, 1267, 1287, 1303, 1339, 1342, 1360, 1363, 1484, 1495, 1496, 1519, 1662, 2693, 3052, 3056, 3070, 3080, 3099, 3105, 3117, 3134, 3499, 3585
Zero-point energy: 414 kJ/mol
Entropy at 298.15 K (vibrations below 60 cm^-1 counted as 60): 360.0 J/(mol K)
Rotational constants (GHz): 3.811, 1.558, 1.528

C=CCNC1(F)CCCC1, C8H14FN:

Harmonic vibrations (cm^-1): 22, 53, 66, 118, 152, 177, 301, 317, 362, 401, 464, 486, 626, 655, 693, 750, 775, 801, 817, 894, 917, 936, 948, 976, 988, 996, 1023, 1041, 1067, 1099, 1169, 1193, 1204, 1221, 1243, 1267, 1282, 1298, 1315, 1327, 1330, 1347, 1376, 1406, 1463, 1480, 1493, 1498, 1516, 1518, 1524, 1697, 3018, 3062, 3066, 3071, 3072, 3081, 3105, 3117, 3126, 3136, 3144, 3163, 3238, 3525
Zero-point energy: 556 kJ/mol
Entropy at 298.15 K (vibrations below 60 cm^-1 counted as 60): 425.9 J/(mol K)
Rotational constants (GHz): 3.536, 0.642, 0.629

N#CC/C=N/C(=O)CN, C5H7N3O:

Harmonic vibrations (cm^-1): 31, 58, 86, 111, 160, 203, 250, 280, 347, 355, 482, 509, 606, 686, 839, 865, 921, 931, 969, 1021, 1092, 1137, 1171, 1196, 1239, 1315, 1379, 1390, 1406, 1462, 1462, 1680, 1712, 1780, 2303, 3051, 3059, 3075, 3092, 3134, 3513, 3590
Zero-point energy: 323 kJ/mol
Entropy at 298.15 K (vibrations below 60 cm^-1 counted as 60): 416.2 J/(mol K)
Rotational constants (GHz): 4.389, 0.634, 0.601

N#CC/C=N\C(=O)CN, C5H7N3O:

Harmonic vibrations (cm^-1): 20, 48, 63, 127, 163, 201, 233, 314, 349, 446, 467, 567, 602, 677, 786, 861, 926, 932, 967, 995, 1067, 1124, 1174, 1190, 1234, 1314, 1382, 1393, 1425, 1449, 1463, 1680, 1719, 1767, 2303, 3046, 3064, 3095, 3122, 3134, 3514, 3592
Zero-point energy: 323 kJ/mol
Entropy at 298.15 K (vibrations below 60 cm^-1 counted as 60): 415.1 J/(mol K)
Rotational constants (GHz): 3.615, 0.750, 0.720